Bond lengths and angles, calculated (gas phase, atoms numbered as in the SMILES, hydrogens last)

O=C(Nc1cccnc1)[C@H]1C[C@@H](S)N(/C=N/O)S1

bond: length (Å)
O1=C2: 1.217
C2-N3: 1.355
N3-C4: 1.402
C4:C5: 1.392
C5:C6: 1.389
C6:C7: 1.387
C7:N8: 1.337
N8:C9: 1.328
C2-C10: 1.530
C10-C11: 1.554
C11-C12: 1.526
C12-S13: 1.834
C12-N14: 1.443
N14-C15: 1.377
C15=N16: 1.278
N16-O17: 1.409
N14-S18: 1.733
C9:C4: 1.398
S18-C10: 1.818

angle: value (degrees)
O1-C2-N3: 125.4
O1-C2-C10: 118.7
N3-C2-C10: 115.8
C2-N3-C4: 127.7
N3-C4-C5: 124.5
N3-C4-C9: 116.9
C5-C4-C9: 118.5
C4-C5-C6: 117.5
C5-C6-C7: 119.8
C6-C7-N8: 123.0
C7-N8-C9: 117.2
N8-C9-C4: 123.9
C2-C10-C11: 111.0
C2-C10-S18: 114.4

O=C(Nc1cccnc1)[C@H]1CC[C@H]2CCCC[C@H]2C1

bond: length (Å)
O1=C2: 1.217
C2-N3: 1.372
N3-C4: 1.401
C4:C5: 1.393
C5:C6: 1.389
C6:C7: 1.387
C7:N8: 1.337
N8:C9: 1.327
C2-C10: 1.520
C10-C11: 1.548
C11-C12: 1.522
C12-C13: 1.544
C13-C14: 1.530
C14-C15: 1.522
C15-C16: 1.523
C16-C17: 1.524
C17-C18: 1.529
C18-C19: 1.526
C9:C4: 1.399
C19-C10: 1.538
C18-C13: 1.540

angle: value (degrees)
O1-C2-N3: 123.1
O1-C2-C10: 123.2
N3-C2-C10: 113.7
C2-N3-C4: 128.2
N3-C4-C5: 124.6
N3-C4-C9: 117.2
C5-C4-C9: 118.2
C4-C5-C6: 117.6
C5-C6-C7: 119.9
C6-C7-N8: 122.9
C7-N8-C9: 117.2
N8-C9-C4: 124.3
C2-C10-C11: 108.1
C2-C10-C19: 111.1

O=C(Nc1cccnc1)[C@H]1CC[C@@H]2CCCC[C@@H]2C1

bond: length (Å)
O1=C2: 1.217
C2-N3: 1.371
N3-C4: 1.402
C4:C5: 1.393
C5:C6: 1.389
C6:C7: 1.387
C7:N8: 1.337
N8:C9: 1.327
C2-C10: 1.515
C10-C11: 1.527
C11-C12: 1.524
C12-C13: 1.529
C13-C14: 1.530
C14-C15: 1.526
C15-C16: 1.524
C16-C17: 1.525
C17-C18: 1.529
C18-C19: 1.528
C9:C4: 1.399
C19-C10: 1.534
C18-C13: 1.536

angle: value (degrees)
O1-C2-N3: 123.4
O1-C2-C10: 122.2
N3-C2-C10: 114.4
C2-N3-C4: 128.2
N3-C4-C5: 124.5
N3-C4-C9: 117.2
C5-C4-C9: 118.2
C4-C5-C6: 117.5
C5-C6-C7: 119.9
C6-C7-N8: 122.9
C7-N8-C9: 117.2
N8-C9-C4: 124.2
C2-C10-C11: 110.5
C2-C10-C19: 108.5